# Geometry (computed, gas phase, Å, at the energy minimum)

24
C7H14N2O
H -2.7050 -0.5804 -0.0563
H 0.0221 -2.5156 -1.5394
H -1.7442 1.9351 0.1867
H -1.7069 -0.7122 -1.4990
C 1.8154 0.4071 0.4178
H -0.7044 -0.0252 1.2919
N -1.4443 -2.2462 -0.1235
H -1.6024 -2.4255 0.8602
H 0.8177 -0.3523 -1.3080
H 1.7534 0.2860 1.5094
H 0.2686 2.2992 1.5438
C -0.0908 -2.5969 -0.4527
H 0.1140 -3.6157 -0.1381
C -1.7066 -0.8364 -0.4117
O 0.8992 -1.7856 0.1700
C 0.3593 2.3379 0.4468
N 1.6286 1.7869 -0.0160
H -0.7585 1.6605 -1.2515
C 0.7272 -0.4324 -0.2144
C -0.7869 1.5448 -0.1651
H 2.7919 0.0533 0.0907
H 0.3067 3.3834 0.1455
H 2.3950 2.3568 0.3123
C -0.6492 0.0733 0.2005
SMILES: C1C[C@H]2CNCO[C@@H]2CN1

27
C8H16N2O
H -1.6548 -0.2454 3.3957
H -0.8980 0.5139 -3.1139
C -1.9449 -0.0866 1.2293
C 1.4191 0.7990 0.4370
C -1.2509 -0.6308 2.4607
C -1.1707 0.5053 -1.0984
H -2.9151 -0.5402 1.0348
C -0.9380 -0.3856 0.1129
H 2.1229 0.8961 1.2687
H -1.3236 -1.7271 2.4762
C 2.2572 0.5783 -0.8114
H 2.7480 -0.4016 -0.7571
O 1.5634 0.6962 -2.0410
H 0.9637 -1.2743 0.6649
C 0.4503 -0.3164 0.8281
H 0.9132 -1.2181 -1.6549
N 0.1049 -0.1416 2.2506
H 0.7814 -0.5871 2.8537
H -0.7437 1.4968 -0.9155
N -0.6815 -0.0937 -2.3360
C 0.7147 -0.4023 -2.3538
H 0.9679 -0.7347 -3.3597
H 0.8942 1.7531 0.3761
H -1.0950 -1.4164 -0.2139
H 3.0400 1.3341 -0.8516
H -2.2470 0.6371 -1.2181
H -2.0776 0.9920 1.3364
SMILES: C1C[C@H]2CNCOCC[C@H]2N1

22
C7H13NS
H 3.4317 -0.9860 -0.8440
H -1.7445 1.1863 -0.8324
C 0.4498 0.4529 0.6615
C -0.4253 0.6523 1.8922
H -2.5530 0.1620 1.8693
H 0.2790 0.3955 -2.1096
C 2.4700 -0.4802 -0.8127
N 1.5113 -1.1981 -1.6107
H -0.1270 1.5138 2.4860
H 2.5894 0.5204 -1.2296
C -0.4213 -0.4053 -0.2485
H -2.6005 -0.3045 -0.4643
H 1.4396 -2.1506 -1.2755
C 0.1843 -0.5839 -1.6297
H -2.2172 1.8071 1.3756
S 2.0603 -0.2932 0.9688
C -1.8556 0.7826 1.3097
H -0.3506 -0.2310 2.5281
H -0.5148 -1.3891 0.2261
H 0.6162 1.4188 0.1698
H -0.4605 -1.1914 -2.2653
C -1.7613 0.3217 -0.1649
SMILES: C1C[C@H]2CNCS[C@@H]2C1

24
C7H14N2S
H 0.8201 -2.0618 -0.3471
H 0.6270 0.5217 1.2376
C -1.0861 1.6076 -0.6064
H -0.4096 -0.1971 -1.5256
H 1.3589 -1.8404 1.3243
H 3.4718 0.0348 -1.7058
H -1.7786 1.1211 1.9311
C 2.4706 -0.2472 -1.3870
H -1.5072 -1.5050 0.4156
C -1.1134 -0.7324 1.0809
C 1.2266 -1.3292 0.3700
H 2.0464 -0.9410 -2.1256
C 0.2118 -0.2074 0.5342
H -0.6883 2.3601 0.0918
C -0.0389 0.5194 -0.7860
H -3.0498 1.6914 -0.0863
H 3.2112 -1.5508 -0.0319
S 1.4840 1.2642 -1.4264
H -0.9539 -1.1859 2.0616
N 2.5215 -0.8108 -0.0530
C -2.1328 0.3900 1.1877
H -1.2812 2.0999 -1.5588
N -2.3184 0.9954 -0.1260
H -3.0917 0.0034 1.5310
SMILES: C1C[C@H]2CNCS[C@@H]2CN1

20
C6H11NS2
C -0.4138 1.0682 0.3616
C -0.6363 -0.4076 -1.5784
H 0.3474 -0.6555 2.4203
H -0.8276 1.2441 1.3530
H 2.9181 0.1766 1.3844
H 1.4278 -1.2696 -0.2113
H 0.3384 -0.1340 -1.9864
H -0.9097 -1.3902 -1.9652
N 1.1110 -0.7947 1.7731
S 1.3189 1.5923 0.3503
C 1.8924 0.4164 1.6624
C -0.5489 -0.4023 -0.0584
C 0.5957 -1.2666 0.4942
H 0.2605 -2.2975 0.6049
H 1.9001 0.9213 2.6255
S -1.3679 2.0480 -0.8317
H -1.5592 0.9920 -2.9810
H -1.5004 -0.7612 0.3503
H -2.6804 0.2763 -1.8110
C -1.6661 0.6441 -1.9567
SMILES: C1C[C@H]2CNCS[C@H]2S1

20
C6H11NS2
S 1.5791 -1.6664 1.2263
H -0.9005 0.3089 -1.7102
H 0.3815 0.9738 0.9761
C 2.5999 -0.3834 0.4065
C -0.8221 0.9117 -0.8004
H 2.9647 0.3077 1.1636
H 3.4495 -0.8645 -0.0708
H -0.1755 -1.6613 -0.4138
H -2.1253 1.5493 0.6321
C 0.0436 -1.0615 0.4739
H 2.0714 1.3229 -0.8303
H -2.5907 -1.0892 -0.5039
H -3.4811 -0.3507 0.8342
N -2.1229 0.8898 -0.1357
S -1.3805 -1.1789 1.5734
C 0.3169 0.3773 0.0601
H 1.6330 -0.2422 -1.5227
C 1.6896 0.3292 -0.5932
H -0.6185 1.9369 -1.1101
C -2.5121 -0.4092 0.3449
SMILES: C1C[C@H]2CNCS[C@@H]2S1